# Bonds broken and formed, calculated (gas phase, 298.15 K, bond dissociation enthalpies in kJ/mol, ±2 kJ/mol)

O=CCC(=O)C=CCBr + hydrogen fluoride (F) → O=CCC(=O)C=CCF + hydrogen bromide (Br); broken C-Br in O=CCC(=O)C=CCBr 220.3, F-H in hydrogen fluoride (F) 570.3; formed C-F in O=CCC(=O)C=CCF 393.6, Br-H in hydrogen bromide (Br) 364.7; ΔH 790.6 - 758.3 = 32.3 kJ/mol

Oc1csc(Br)n1 + ammonia (N) → Nc1csc(Br)n1 + water (O); broken C-O in Oc1csc(Br)n1 483.1, N-H in ammonia (N) 448.6; formed C-N in Nc1csc(Br)n1 449.9, O-H in water (O) 496.4; ΔH 931.7 - 946.3 = -14.6 kJ/mol

COc1ccc(C(C)C)cc1 + ammonia (N) → COc1ccc(C(C)N)cc1 + methane (C); broken C-C in COc1ccc(C(C)C)cc1 319.0, N-H in ammonia (N) 448.6; formed C-N in COc1ccc(C(C)N)cc1 310.3, C-H in methane (C) 438.0; ΔH 767.6 - 748.3 = 19.3 kJ/mol